## Torsional energies (computed, isolated molecules, the rest relaxed at each angle, atoms numbered as in the SMILES, hydrogens last, ±0.1 kcal/mol)

### Cc1ccc(-c2cccs2)cc1

{"c4_c5_c6_c7_angle_degrees": -150, "torsional_energy_kcal_per_mol": 0.0}
{"c4_c5_c6_c7_angle_degrees": -120, "torsional_energy_kcal_per_mol": 1.1}
{"c4_c5_c6_c7_angle_degrees": -90, "torsional_energy_kcal_per_mol": 2.4}
{"c4_c5_c6_c7_angle_degrees": -60, "torsional_energy_kcal_per_mol": 1.1}
{"c4_c5_c6_c7_angle_degrees": -30, "torsional_energy_kcal_per_mol": 0.0}
{"c4_c5_c6_c7_angle_degrees": 0, "torsional_energy_kcal_per_mol": 0.3}
{"c4_c5_c6_c7_angle_degrees": 30, "torsional_energy_kcal_per_mol": 0.0}
{"c4_c5_c6_c7_angle_degrees": 60, "torsional_energy_kcal_per_mol": 1.1}
{"c4_c5_c6_c7_angle_degrees": 90, "torsional_energy_kcal_per_mol": 2.4}
{"c4_c5_c6_c7_angle_degrees": 120, "torsional_energy_kcal_per_mol": 1.1}
{"c4_c5_c6_c7_angle_degrees": 150, "torsional_energy_kcal_per_mol": 0.0}
{"c4_c5_c6_c7_angle_degrees": 180, "torsional_energy_kcal_per_mol": 0.3}

### C[C@@H](Br)CF

{"c1_c2_c4_f5_angle_degrees": -150, "torsional_energy_kcal_per_mol": 4.7}
{"c1_c2_c4_f5_angle_degrees": -120, "torsional_energy_kcal_per_mol": 8.0}
{"c1_c2_c4_f5_angle_degrees": -90, "torsional_energy_kcal_per_mol": 4.8}
{"c1_c2_c4_f5_angle_degrees": -60, "torsional_energy_kcal_per_mol": 1.5}
{"c1_c2_c4_f5_angle_degrees": -30, "torsional_energy_kcal_per_mol": 2.9}
{"c1_c2_c4_f5_angle_degrees": 0, "torsional_energy_kcal_per_mol": 5.3}
{"c1_c2_c4_f5_angle_degrees": 30, "torsional_energy_kcal_per_mol": 2.7}
{"c1_c2_c4_f5_angle_degrees": 60, "torsional_energy_kcal_per_mol": 0.0}
{"c1_c2_c4_f5_angle_degrees": 90, "torsional_energy_kcal_per_mol": 2.1}
{"c1_c2_c4_f5_angle_degrees": 120, "torsional_energy_kcal_per_mol": 4.7}
{"c1_c2_c4_f5_angle_degrees": 150, "torsional_energy_kcal_per_mol": 2.6}
{"c1_c2_c4_f5_angle_degrees": 180, "torsional_energy_kcal_per_mol": 1.3}